# Computed bond strengths (isolated molecules, 298.15 K, ±0.6 kcal/mol)

## O=Cc1cccc(C(=O)CCc2ccccc2)c1

| bond | radicals formed | bond dissociation enthalpy (kcal/mol) |
| --- | --- | --- |
| C-H | O=Cc1[c]ccc(C(=O)CCc2ccccc2)c1 + hydrogen atom, [H] | 114.1 |
| C-H | O=Cc1cccc(C(=O)CCc2cc[c]cc2)c1 + hydrogen atom, [H] | 113.1 |
| C-H | O=Cc1c[c]cc(C(=O)CCc2ccccc2)c1 + hydrogen atom, [H] | 112.9 |
| C-H | O=Cc1cccc(C(=O)CCc2c[c]ccc2)c1 + hydrogen atom, [H] | 112.6 |
| C-H | O=Cc1cccc(C(=O)CCc2[c]cccc2)c1 + hydrogen atom, [H] | 112.5 |
| C-H | O=Cc1cc[c]c(C(=O)CCc2ccccc2)c1 + hydrogen atom, [H] | 112.2 |
| C-H | O=Cc1[c]c(C(=O)CCc2ccccc2)ccc1 + hydrogen atom, [H] | 111.9 |
| C-C | [CH2]CC(=O)c1cccc(C=O)c1 + phenyl radical, [c]1ccccc1 | 103.4 |
| C-C | formyl radical, [CH]=O + O=C(CCc1ccccc1)c1c[c]ccc1 | 99.3 |
| C-C | O=Cc1c[c]ccc1 + O=[C]CCc1ccccc1 | 98.5 |
| C-H | O=Cc1cccc(C(=O)[CH]Cc2ccccc2)c1 + hydrogen atom, [H] | 92.0 |
| C-H | O=[C]c1cccc(C(=O)CCc2ccccc2)c1 + hydrogen atom, [H] | 91.3 |
| C-H | O=Cc1cccc(C(=O)C[CH]c2ccccc2)c1 + hydrogen atom, [H] | 88.4 |
| C-C | O=[C]c1cccc(C=O)c1 + [CH2]Cc1ccccc1 | 86.3 |
| C-C | [CH2]C(=O)c1cccc(C=O)c1 + benzyl radical, [CH2]c1ccccc1 | 72.8 |

## CCC(CCC#N)CNC(C)=O

| bond | radicals formed | bond dissociation enthalpy (kcal/mol) |
| --- | --- | --- |
| C-C | [CH2]CC(CC)CNC(C)=O + [C]#N | 122.8 |
| N-H | CCC(CCC#N)C[N]C(C)=O + hydrogen atom, [H] | 107.5 |
| C-H | [CH2]CC(CCC#N)CNC(C)=O + hydrogen atom, [H] | 100.8 |
| C-H | [CH2]C(=O)NCC(CC)CCC#N + hydrogen atom, [H] | 99.2 |
| C-H | CCC([CH]CC#N)CNC(C)=O + hydrogen atom, [H] | 99.1 |
| C-H | CC[C](CCC#N)CNC(C)=O + hydrogen atom, [H] | 98.7 |
| C-N | CCC(C[NH])CCC#N + acetyl radical, C[C]=O | 98.7 |
| C-H | C[CH]C(CCC#N)CNC(C)=O + hydrogen atom, [H] | 98.5 |
| C-N | [CH2]C(CC)CCC#N + CC([NH])=O | 97.4 |
| C-H | CCC(C[CH]C#N)CNC(C)=O + hydrogen atom, [H] | 92.9 |
| C-H | CCC([CH]NC(C)=O)CCC#N + hydrogen atom, [H] | 92.2 |
| C-C | CC[CH]CNC(C)=O + [CH2]CC#N | 91.8 |
| C-C | CCC(CCC#N)CN[C]=O + methyl radical, [CH3] | 89.0 |
| C-C | methyl radical, [CH3] + [CH2]C(CCC#N)CNC(C)=O | 88.8 |
| C-C | ethyl radical, [CH2]C + CC(=O)NC[CH]CCC#N | 87.9 |
| C-C | [CH2]C(CC)CNC(C)=O + [CH2]C#N | 84.9 |
| C-C | CC[CH]CCC#N + [CH2]NC(C)=O | 83.8 |

## FCCc1cccc(S)c1

| bond | radicals formed | bond dissociation enthalpy (kcal/mol) |
| --- | --- | --- |
| C-H | FCCc1[c]ccc(S)c1 + hydrogen atom, [H] | 113.5 |
| C-F | fluorine atom, [F] + [CH2]Cc1cccc(S)c1 | 113.3 |
| C-H | FCCc1cc[c]c(S)c1 + hydrogen atom, [H] | 113.2 |
| C-H | FCCc1[c]c(S)ccc1 + hydrogen atom, [H] | 112.9 |
| C-H | FCCc1c[c]cc(S)c1 + hydrogen atom, [H] | 112.7 |
| C-C | [CH2]CF + Sc1c[c]ccc1 | 103.6 |
| C-H | F[CH]Cc1cccc(S)c1 + hydrogen atom, [H] | 99.8 |
| C-H | FC[CH]c1cccc(S)c1 + hydrogen atom, [H] | 89.7 |
| C-S | FCCc1c[c]ccc1 + sulfanyl radical, [SH] | 87.7 |
| S-H | FCCc1cccc([S])c1 + hydrogen atom, [H] | 80.7 |
| C-C | [CH2]F + [CH2]c1cccc(S)c1 | 79.9 |

## CN(C)c1cccc(NCC(F)(F)F)c1

| bond | radicals formed | bond dissociation enthalpy (kcal/mol) |
| --- | --- | --- |
| C-F | CN(C)c1cccc(NC[C](F)F)c1 + fluorine atom, [F] | 127.0 |
| C-H | CN(C)c1cc[c]c(NCC(F)(F)F)c1 + hydrogen atom, [H] | 113.4 |
| C-H | CN(C)c1[c]ccc(NCC(F)(F)F)c1 + hydrogen atom, [H] | 112.4 |
| C-H | CN(C)c1c[c]cc(NCC(F)(F)F)c1 + hydrogen atom, [H] | 112.2 |
| C-H | CN(C)c1[c]c(NCC(F)(F)F)ccc1 + hydrogen atom, [H] | 111.1 |
| C-N | CN(C)c1c[c]ccc1 + [NH]CC(F)(F)F | 100.6 |
| C-N | C[N]C + FC(F)(F)CNc1c[c]ccc1 | 94.8 |
| C-H | [CH2]N(C)c1cccc(NCC(F)(F)F)c1 + hydrogen atom, [H] | 90.4 |
| C-C | [CH2]Nc1cccc(N(C)C)c1 + F[C](F)F | 89.9 |
| C-H | CN(C)c1cccc(N[CH]C(F)(F)F)c1 + hydrogen atom, [H] | 89.9 |
| N-H | CN(C)c1cccc([N]CC(F)(F)F)c1 + hydrogen atom, [H] | 87.2 |
| C-N | CN(C)c1cccc([NH])c1 + [CH2]C(F)(F)F | 73.8 |
| C-N | methyl radical, [CH3] + C[N]c1cccc(NCC(F)(F)F)c1 | 69.8 |